Enthalpies of isomers of C9H9N5O3S, calculated (isolated molecules, 298.15 K, from a machine-learned potential, ±0.8 kcal/mol)

isomer	relative enthalpy (kcal/mol)
COc1ncsc1N(CC(=O)O)c1cnnnc1	0.0
COC(=O)c1cncc(S[C@H](N)c2nnon2)c1	5.4